Calculated proton affinities (isolated molecules, 298.15 K, from a machine-learned potential, ±0.02 eV)

ONCCOc1cc(O)cc(Cl)n1

ion formed: atom | proton affinity (eV)
ONCCOc1cc(O)cc(Cl)[nH+]1: N | 9.854
O[NH2+]CCOc1cc(O)cc(Cl)n1: N | 9.837
ONCC[OH+]c1cc(O)cc(Cl)n1: O | 8.591
ONCCOc1cc([OH2+])cc(Cl)n1: O | 7.293

ONCN1CC(F)C(F)C1

ONC[NH+]1CC(F)C(F)C1: N | 9.767
O[NH2+]CN1CC(F)C(F)C1: N | 9.322

ONCNc1nnn[nH]1

ONCNc1[nH]nn[nH+]1: N | 9.477
ONCNc1n[nH+]n[nH]1: N | 9.432
O[NH2+]CNc1nnn[nH]1: N | 9.100
ONCNc1nn[nH+][nH]1: N | 8.954
ONC[NH2+]c1nnn[nH]1: N | 8.376

ONCOc1c(Cl)cc(Cl)c(F)c1F

O[NH2+]COc1c(Cl)cc(Cl)c(F)c1F: N | 8.804
[OH2+]NCOc1c(Cl)cc(Cl)c(F)c1F: O | 7.898

ONCOc1nc[nH]n1

ONCOc1n[nH]c[nH+]1: N | 9.523
O[NH2+]COc1nc[nH]n1: N | 9.308
ONCOc1nc[nH][nH+]1: N | 9.271

ONCSC1CSCC1C#Cc1ncn[nH]1

O[NH2+]CSC1CSCC1C#Cc1ncn[nH]1: N | 9.927
ONCSC1CSCC1C#Cc1[nH]nc[nH+]1: N | 9.783
ONCSC1CSCC1C#Cc1nc[nH+][nH]1: N | 9.382
ONCSC1C[SH+]CC1C#Cc1ncn[nH]1: S | 8.641